**Conformers (calculated, gas phase, atoms numbered as in the SMILES, hydrogens last, ±0.004 eV)**

**ClCc1cccc(CC2CCC2)c1**

{"conformer": "1", "shape": "Cl1-C2-C3-C4 92°; C6-C7-C8-C9 -84°; C7-C8-C9-C10 -69°", "delta_e_ev": 0.000}
{"conformer": "2", "shape": "Cl1-C2-C3-C4 -92°; C6-C7-C8-C9 95°; C7-C8-C9-C10 -174°", "delta_e_ev": 0.002}
{"conformer": "3", "shape": "Cl1-C2-C3-C4 -91°; C6-C7-C8-C9 -94°; C7-C8-C9-C10 174°", "delta_e_ev": 0.006}
{"conformer": "4", "shape": "Cl1-C2-C3-C4 87°; C6-C7-C8-C9 -89°; C7-C8-C9-C10 55°", "delta_e_ev": 0.016}
{"conformer": "5", "shape": "Cl1-C2-C3-C4 -92°; C6-C7-C8-C9 -90°; C7-C8-C9-C10 -55°", "delta_e_ev": 0.024}

**ClCc1cccc(CCc2ccccc2)c1**

{"conformer": "1", "shape": "Cl1-C2-C3-C4 87°; C6-C7-C8-C9 -88°; C7-C8-C9-C10 -66°; C8-C9-C10-C11 -85°", "delta_e_ev": 0.000}
{"conformer": "2", "shape": "Cl1-C2-C3-C4 93°; C6-C7-C8-C9 -100°; C7-C8-C9-C10 61°; C8-C9-C10-C11 -94°", "delta_e_ev": 0.014}
{"conformer": "3", "shape": "Cl1-C2-C3-C4 82°; C6-C7-C8-C9 -92°; C7-C8-C9-C10 61°; C8-C9-C10-C11 -97°", "delta_e_ev": 0.018}
{"conformer": "4", "shape": "Cl1-C2-C3-C4 -95°; C6-C7-C8-C9 -92°; C7-C8-C9-C10 64°; C8-C9-C10-C11 -94°", "delta_e_ev": 0.027}
{"conformer": "5", "shape": "Cl1-C2-C3-C4 92°; C6-C7-C8-C9 -88°; C7-C8-C9-C10 180°; C8-C9-C10-C11 90°", "delta_e_ev": 0.053}

**Clc1ccc(Cc2cccc(Cl)c2)cc1**

{"conformer": "1", "shape": "C4-C5-C6-C7 -70°; C5-C6-C7-C8 -70°", "delta_e_ev": 0.000}
{"conformer": "2", "shape": "C4-C5-C6-C7 -74°; C5-C6-C7-C8 131°", "delta_e_ev": 0.000}
{"conformer": "3", "shape": "C4-C5-C6-C7 -109°; C5-C6-C7-C8 -108°", "delta_e_ev": 0.002}
{"conformer": "4", "shape": "C4-C5-C6-C7 89°; C5-C6-C7-C8 89°", "delta_e_ev": 0.012}

**Clc1cccc(C[C@H]2CO2)c1**

{"conformer": "1", "shape": "C5-C6-C7-C8 69°; C6-C7-C8-C9 -147°", "delta_e_ev": 0.000}
{"conformer": "2", "shape": "C5-C6-C7-C8 -109°; C6-C7-C8-C9 -146°", "delta_e_ev": 0.005}
{"conformer": "3", "shape": "C5-C6-C7-C8 87°; C6-C7-C8-C9 93°", "delta_e_ev": 0.012}
{"conformer": "4", "shape": "C5-C6-C7-C8 -92°; C6-C7-C8-C9 93°", "delta_e_ev": 0.014}

**FC(F)(F)Cc1cccc(Br)c1**

{"conformer": "1", "shape": "F1-C2-C5-C6 -61°; C2-C5-C6-C7 -87°", "delta_e_ev": 0.000}
{"conformer": "2", "shape": "F1-C2-C5-C6 180°; C2-C5-C6-C7 0°", "delta_e_ev": 0.087}
{"conformer": "3", "shape": "F1-C2-C5-C6 -180°; C2-C5-C6-C7 179°", "delta_e_ev": 0.093}

**FC(F)(F)OCc1cccc(-c2ccco2)c1**

{"conformer": "1", "shape": "F1-C2-O5-C6 -62°; C2-O5-C6-C7 177°; O5-C6-C7-C8 -86°; C10-C11-C12-C13 0°", "delta_e_ev": 0.000}
{"conformer": "2", "shape": "F1-C2-O5-C6 60°; C2-O5-C6-C7 -178°; O5-C6-C7-C8 80°; C10-C11-C12-C13 -174°", "delta_e_ev": 0.002}
{"conformer": "3", "shape": "F1-C2-O5-C6 -61°; C2-O5-C6-C7 -180°; O5-C6-C7-C8 45°; C10-C11-C12-C13 0°", "delta_e_ev": 0.003}
{"conformer": "4", "shape": "F1-C2-O5-C6 -57°; C2-O5-C6-C7 -172°; O5-C6-C7-C8 104°; C10-C11-C12-C13 4°", "delta_e_ev": 0.005}
{"conformer": "5", "shape": "F1-C2-O5-C6 -179°; C2-O5-C6-C7 180°; O5-C6-C7-C8 133°; C10-C11-C12-C13 3°", "delta_e_ev": 0.009}